**Computed conformers (gas phase, atoms numbered as in the SMILES, hydrogens last, from a machine-learned potential, ±0.4 kJ/mol)**

O=C(O)CC(=O)OC(=O)Cc1ccco1:

conformer: shape | energy above the lowest (kJ/mol)
1: O1-C2-O3-H16 -3°; O1-C2-C4-C5 91°; C2-C4-C5-O6 4°; C4-C5-O7-C8 159°; C5-O7-C8-O9 138° | 0.0
2: O1-C2-O3-H16 1°; O1-C2-C4-C5 14°; C2-C4-C5-O6 129°; C4-C5-O7-C8 -24°; C5-O7-C8-O9 -26° | 1.1
3: O1-C2-O3-H16 171°; O1-C2-C4-C5 -141°; C2-C4-C5-O6 -46°; C4-C5-O7-C8 -162°; C5-O7-C8-O9 -129°; hydrogen bond O3-H···O6 1.86 Å | 1.1
4: O1-C2-O3-H16 0°; O1-C2-C4-C5 -9°; C2-C4-C5-O6 101°; C4-C5-O7-C8 -168°; C5-O7-C8-O9 -137° | 5.9
5: O1-C2-O3-H16 -2°; O1-C2-C4-C5 125°; C2-C4-C5-O6 136°; C4-C5-O7-C8 -168°; C5-O7-C8-O9 -127° | 8.4

O=C(O)CCC(=O)OC(=O)CBr:

1: O1-C2-O3-H13 0°; O1-C2-C4-C5 -1°; C2-C4-C5-C6 179°; C4-C5-C6-O7 1°; C5-C6-O8-C9 -164° | 0.0
2: O1-C2-O3-H13 1°; O1-C2-C4-C5 -5°; C2-C4-C5-C6 -66°; C4-C5-C6-O7 -24°; C5-C6-O8-C9 34° | 2.5
3: O1-C2-O3-H13 0°; O1-C2-C4-C5 4°; C2-C4-C5-C6 -173°; C4-C5-C6-O7 54°; C5-C6-O8-C9 57° | 4.1
4: O1-C2-O3-H13 0°; O1-C2-C4-C5 -7°; C2-C4-C5-C6 177°; C4-C5-C6-O7 124°; C5-C6-O8-C9 -163° | 4.9

O=C(O)CCC(=O)OC(=O)CS:

1: O1-C2-O3-H13 0°; O1-C2-C4-C5 -9°; C2-C4-C5-C6 -66°; C4-C5-C6-O7 -10°; C5-C6-O8-C9 -167° | 0.0
2: O1-C2-O3-H13 -1°; O1-C2-C4-C5 -6°; C2-C4-C5-C6 62°; C4-C5-C6-O7 34°; C5-C6-O8-C9 167° | 5.7
3: O1-C2-O3-H13 1°; O1-C2-C4-C5 11°; C2-C4-C5-C6 -56°; C4-C5-C6-O7 147°; C5-C6-O8-C9 168° | 8.4
4: O1-C2-O3-H13 1°; O1-C2-C4-C5 -5°; C2-C4-C5-C6 -66°; C4-C5-C6-O7 -24°; C5-C6-O8-C9 34° | 10.4
5: O1-C2-O3-H13 0°; O1-C2-C4-C5 1°; C2-C4-C5-C6 -173°; C4-C5-C6-O7 52°; C5-C6-O8-C9 64° | 15.0

O=C(O)CCC(=O)OC(=O)Cc1ccccc1:

1: O1-C2-O3-H18 5°; O1-C2-C4-C5 -45°; C2-C4-C5-C6 -77°; C4-C5-C6-O7 -131°; C5-C6-O8-C9 -148° | 0.0
2: O1-C2-O3-H18 -1°; O1-C2-C4-C5 8°; C2-C4-C5-C6 68°; C4-C5-C6-O7 22°; C5-C6-O8-C9 -168° | 1.5
3: O1-C2-O3-H18 -5°; O1-C2-C4-C5 78°; C2-C4-C5-C6 61°; C4-C5-C6-O7 79°; C5-C6-O8-C9 -170° | 5.2
4: O1-C2-O3-H18 0°; O1-C2-C4-C5 3°; C2-C4-C5-C6 -174°; C4-C5-C6-O7 55°; C5-C6-O8-C9 58° | 6.0
5: O1-C2-O3-H18 0°; O1-C2-C4-C5 -112°; C2-C4-C5-C6 -178°; C4-C5-C6-O7 3°; C5-C6-O8-C9 -152° | 6.7

O=C(O)CCC(=O)OC(=O)Cc1cccs1:

1: O1-C2-O3-H17 1°; O1-C2-C4-C5 -8°; C2-C4-C5-C6 -66°; C4-C5-C6-O7 -20°; C5-C6-O8-C9 40° | 0.0
2: O1-C2-O3-H17 0°; O1-C2-C4-C5 -3°; C2-C4-C5-C6 179°; C4-C5-C6-O7 -2°; C5-C6-O8-C9 -164° | 0.5
3: O1-C2-O3-H17 0°; O1-C2-C4-C5 8°; C2-C4-C5-C6 -57°; C4-C5-C6-O7 149°; C5-C6-O8-C9 174° | 4.2
4: O1-C2-O3-H17 -1°; O1-C2-C4-C5 22°; C2-C4-C5-C6 70°; C4-C5-C6-O7 -9°; C5-C6-O8-C9 30° | 5.0
5: O1-C2-O3-H17 0°; O1-C2-C4-C5 6°; C2-C4-C5-C6 -177°; C4-C5-C6-O7 -123°; C5-C6-O8-C9 169° | 5.8

O=C(O)CCC(=O)OC(=O)Cc1ccncc1:

1: O1-C2-O3-H18 0°; O1-C2-C4-C5 20°; C2-C4-C5-C6 70°; C4-C5-C6-O7 -6°; C5-C6-O8-C9 169° | 0.0
2: O1-C2-O3-H18 0°; O1-C2-C4-C5 -5°; C2-C4-C5-C6 176°; C4-C5-C6-O7 -2°; C5-C6-O8-C9 -163° | 11.7
3: O1-C2-O3-H18 0°; O1-C2-C4-C5 -4°; C2-C4-C5-C6 180°; C4-C5-C6-O7 3°; C5-C6-O8-C9 -159° | 11.7
4: O1-C2-O3-H18 0°; O1-C2-C4-C5 1°; C2-C4-C5-C6 179°; C4-C5-C6-O7 -15°; C5-C6-O8-C9 39° | 12.7
5: O1-C2-O3-H18 0°; O1-C2-C4-C5 -5°; C2-C4-C5-C6 176°; C4-C5-C6-O7 0°; C5-C6-O8-C9 -154° | 14.1